Molecules relaxed and distorted, calculated positions (bohr). Atoms in the order of the SMILES, hydrogens last

# C[Si](C)(C)c1cc(CO)on1

0.0156 hartree higher:
atom x y z
C1 4.236 1.216 2.434
Si2 1.445 -0.804 2.643
C3 -0.891 0.563 5.001
C4 2.235 -4.142 3.471
C5 -0.098 -0.764 -0.474
C6 -1.091 1.317 -1.864
C7 -1.974 0.353 -4.062
C8 -3.222 1.273 -6.380
O9 -3.389 4.042 -6.077
O10 -1.675 -2.268 -4.062
N11 -0.489 -2.989 -1.790
H12 5.239 1.386 4.336
H13 3.770 3.184 1.913
H14 5.646 0.405 1.081
H15 -1.515 2.477 4.422
H16 -0.099 0.635 6.938
H17 -2.603 -0.574 5.089
H18 0.571 -5.297 3.538
H19 3.518 -4.883 2.078
H20 3.067 -4.234 5.404
H21 -1.173 3.285 -1.450
H22 -2.084 0.844 -8.047
H23 -5.112 0.411 -6.535
H24 -4.244 4.603 -7.518

Relaxed:
atom x y z
C1 4.271 1.227 2.504
Si2 1.398 -0.808 2.679
C3 -0.897 0.543 4.988
C4 2.217 -4.130 3.469
C5 -0.149 -0.759 -0.518
C6 -1.109 1.333 -1.942
C7 -2.000 0.264 -4.083
C8 -3.243 1.309 -6.375
O9 -3.436 3.954 -6.044
O10 -1.654 -2.245 -4.047
N11 -0.463 -2.883 -1.755
H12 5.202 1.340 4.340
H13 3.789 3.144 1.922
H14 5.627 0.476 1.146
H15 -1.467 2.447 4.444
H16 -0.068 0.647 6.873
H17 -2.595 -0.617 5.102
H18 0.535 -5.315 3.481
H19 3.523 -4.912 2.083
H20 3.101 -4.238 5.328
H21 -1.134 3.305 -1.458
H22 -2.111 0.830 -8.038
H23 -5.103 0.433 -6.595
H24 -4.234 4.650 -7.511

# C=C[C@H](CO)O/C=C\C1CCC1

0.0286 hartree higher:
atom x y z
C1 3.986 -3.635 5.670
C2 3.210 -3.758 3.278
C3 0.482 -3.732 2.540
C4 -0.279 -6.043 1.017
O5 1.139 -6.526 -1.093
O6 -0.074 -1.645 0.906
C7 0.131 0.688 1.990
C8 -0.388 2.801 0.720
C9 -1.212 2.933 -1.957
C10 0.266 4.652 -3.814
C11 -2.269 5.308 -5.094
C12 -3.600 4.493 -2.630
H13 5.966 -3.693 6.152
H14 2.647 -3.488 7.211
H15 4.552 -3.903 1.741
H16 -0.705 -3.615 4.231
H17 -2.313 -5.959 0.664
H18 0.139 -7.745 2.093
H19 0.826 -4.642 -2.144
H20 0.752 0.704 3.939
H21 -0.172 4.559 1.747
H22 -1.380 1.040 -2.749
H23 1.754 3.789 -4.943
H24 1.034 6.284 -2.817
H25 -2.550 7.236 -5.750
H26 -2.686 4.005 -6.630
H27 -5.392 3.494 -2.759
H28 -3.804 6.085 -1.339

Relaxed:
atom x y z
C1 3.986 -3.635 5.670
C2 3.210 -3.758 3.278
C3 0.482 -3.732 2.540
C4 -0.279 -6.043 1.017
O5 1.087 -6.211 -1.268
O6 -0.074 -1.645 0.906
C7 0.131 0.688 1.990
C8 -0.388 2.801 0.720
C9 -1.212 2.933 -1.957
C10 0.266 4.652 -3.814
C11 -2.269 5.308 -5.094
C12 -3.600 4.493 -2.630
H13 5.966 -3.693 6.152
H14 2.647 -3.488 7.211
H15 4.552 -3.903 1.741
H16 -0.705 -3.615 4.231
H17 -2.313 -5.959 0.664
H18 0.139 -7.745 2.093
H19 0.826 -4.642 -2.144
H20 0.752 0.704 3.939
H21 -0.172 4.559 1.747
H22 -1.380 1.040 -2.749
H23 1.754 3.789 -4.943
H24 1.034 6.284 -2.817
H25 -2.550 7.236 -5.750
H26 -2.686 4.005 -6.630
H27 -5.392 3.494 -2.759
H28 -3.804 6.085 -1.339

# FC(F)(F)/C=C\C=C\C1CC1

0.3605 hartree higher:
atom x y z
F1 -7.912 -1.354 -0.689
C2 -5.479 -2.417 -0.202
F3 -4.571 -2.060 -2.023
F4 -6.442 -4.650 0.156
C5 -4.658 -1.545 2.069
C6 -2.631 -0.039 2.337
C7 -0.286 0.522 0.719
C8 1.803 1.479 1.484
C9 3.852 2.565 -0.645
C10 4.052 1.309 -2.769
C11 5.279 0.436 -0.592
H12 -5.856 -2.066 3.925
H13 -2.004 0.138 4.212
H14 -1.189 0.198 -1.476
H15 1.878 1.677 3.363
H16 4.165 4.225 -0.301
H17 2.303 -0.208 -3.432
H18 4.424 2.614 -4.145
H19 7.357 1.163 -1.125
H20 5.406 -1.578 -0.443

Relaxed:
atom x y z
F1 -8.073 -1.202 -0.570
C2 -5.859 -2.381 -0.191
F3 -4.465 -2.008 -2.262
F4 -6.375 -4.862 -0.086
C5 -4.663 -1.514 2.204
C6 -2.428 -0.361 2.514
C7 -0.559 0.377 0.645
C8 1.585 1.534 1.346
C9 3.650 2.303 -0.365
C10 3.867 1.277 -2.996
C11 5.699 0.414 -1.008
H12 -5.827 -1.911 3.835
H13 -1.932 0.098 4.449
H14 -0.918 0.002 -1.326
H15 1.879 1.928 3.339
H16 4.315 4.217 -0.088
H17 2.466 -0.065 -3.621
H18 4.550 2.538 -4.444
H19 7.622 1.090 -1.098
H20 5.464 -1.475 -0.277

# CCc1ccc(NC(C)=O)o1

0.0752 hartree higher:
atom x y z
C1 6.301 -0.136 2.601
C2 3.800 0.357 4.010
C3 1.674 1.298 2.664
C4 0.231 3.287 2.289
C5 -1.678 2.806 0.516
C6 -1.320 0.321 -0.260
N7 -2.484 -1.128 -1.709
C8 -4.330 -0.580 -3.446
C9 -5.330 -2.616 -5.150
O10 -5.372 1.328 -3.461
O11 0.829 -0.725 0.901
H12 5.899 -1.704 1.198
H13 6.906 1.359 1.402
H14 7.810 -0.753 3.619
H15 3.354 -1.109 5.353
H16 4.401 1.991 5.477
H17 0.662 5.014 3.277
H18 -3.050 4.069 -0.187
H19 -1.622 -2.832 -2.099
H20 -7.441 -2.880 -5.126
H21 -4.433 -4.579 -4.692
H22 -4.850 -2.304 -7.003

Relaxed:
atom x y z
C1 6.238 -0.160 2.521
C2 3.915 0.468 4.113
C3 1.683 1.165 2.568
C4 0.286 3.289 2.298
C5 -1.646 2.773 0.454
C6 -1.247 0.347 -0.245
N7 -2.394 -1.309 -1.921
C8 -4.402 -0.690 -3.430
C9 -5.286 -2.769 -5.164
O10 -5.372 1.389 -3.387
O11 0.748 -0.686 0.991
H12 5.853 -1.736 1.260
H13 6.791 1.457 1.373
H14 7.826 -0.675 3.725
H15 3.441 -1.141 5.314
H16 4.311 2.055 5.364
H17 0.587 5.033 3.297
H18 -3.103 3.991 -0.251
H19 -1.651 -3.052 -2.019
H20 -7.335 -2.859 -5.078
H21 -4.497 -4.607 -4.694
H22 -4.752 -2.284 -7.090

# C=C[C@H](OC(C)=O)S/C=C/[Si](C)(C)C

Relaxed:
atom x y z
C1 -3.224 4.393 3.386
C2 -2.778 2.335 4.765
C3 -0.223 1.289 5.337
O4 1.653 2.895 4.270
C5 3.927 2.895 5.459
C6 5.794 4.460 4.020
O7 4.333 1.768 7.386
S8 0.139 -1.948 4.242
C9 -0.563 -1.567 1.026
C10 -0.093 -3.332 -0.727
Si11 -0.940 -2.896 -4.111
C12 -2.504 0.241 -4.512
C13 -3.121 -5.480 -5.129
C14 1.996 -3.029 -6.069
H15 -1.700 5.480 2.574
H16 -5.137 5.024 3.063
H17 -4.321 1.253 5.558
H18 0.078 1.141 7.368
H19 4.992 6.303 3.591
H20 6.213 3.523 2.238
H21 7.508 4.659 5.123
H22 -1.461 0.213 0.557
H23 0.825 -5.068 -0.116
H24 -3.006 0.541 -6.491
H25 -1.258 1.782 -3.945
H26 -4.234 0.377 -3.399
H27 -3.606 -5.291 -7.125
H28 -2.248 -7.330 -4.869
H29 -4.871 -5.451 -4.042
H30 3.294 -1.511 -5.556
H31 1.559 -2.847 -8.076
H32 2.987 -4.819 -5.799

0.0084 hartree higher:
atom x y z
C1 -3.228 4.394 3.398
C2 -2.759 2.328 4.811
C3 -0.281 1.290 5.335
O4 1.607 2.854 4.270
C5 3.903 2.899 5.460
C6 5.775 4.425 4.025
O7 4.291 1.806 7.448
S8 0.118 -1.953 4.229
C9 -0.624 -1.555 0.966
C10 -0.101 -3.321 -0.764
Si11 -0.868 -2.908 -4.074
C12 -2.511 0.201 -4.493
C13 -3.097 -5.503 -5.094
C14 1.989 -3.007 -6.113
H15 -1.722 5.430 2.538
H16 -5.079 5.027 3.072
H17 -4.347 1.251 5.629
H18 0.043 1.222 7.399
H19 4.955 6.284 3.602
H20 6.231 3.474 2.247
H21 7.525 4.660 5.065
H22 -1.457 0.235 0.527
H23 0.831 -5.112 -0.202
H24 -3.101 0.511 -6.433
H25 -1.274 1.742 -3.992
H26 -4.243 0.336 -3.451
H27 -3.583 -5.276 -7.083
H28 -2.241 -7.366 -4.965
H29 -4.836 -5.471 -4.031
H30 3.263 -1.517 -5.576
H31 1.530 -2.829 -8.080
H32 2.948 -4.801 -5.829

# C[S@](=O)C[C@H](C=O)OC(F)(F)F

0.0530 hartree higher:
atom x y z
C1 0.782 4.405 -0.411
S2 -1.439 2.774 -2.396
O3 -3.752 2.343 -0.860
C4 0.104 -0.293 -2.557
C5 -0.603 -1.965 -0.335
C6 -3.435 -2.490 -0.253
O7 -4.471 -3.456 -2.031
O8 0.114 -0.902 2.055
C9 2.331 -1.692 2.988
F10 4.840 -1.078 0.940
F11 2.751 -0.486 5.126
F12 2.367 -4.173 3.440
H13 0.818 3.529 1.443
H14 0.103 6.339 -0.280
H15 2.637 4.376 -1.303
H16 2.137 -0.044 -2.749
H17 -0.636 -1.197 -4.254
H18 0.313 -3.798 -0.573
H19 -4.386 -2.051 1.538

Relaxed:
atom x y z
C1 0.782 4.405 -0.411
S2 -1.439 2.774 -2.396
O3 -3.752 2.343 -0.860
C4 0.104 -0.293 -2.557
C5 -0.603 -1.965 -0.335
C6 -3.435 -2.490 -0.253
O7 -4.471 -3.456 -2.031
O8 0.114 -0.902 2.055
C9 2.331 -1.692 2.988
F10 4.261 -1.219 1.412
F11 2.751 -0.486 5.126
F12 2.367 -4.173 3.440
H13 0.818 3.529 1.443
H14 0.103 6.339 -0.280
H15 2.637 4.376 -1.303
H16 2.137 -0.044 -2.749
H17 -0.636 -1.197 -4.254
H18 0.313 -3.798 -0.573
H19 -4.386 -2.051 1.538